# Geometry and vibrations of O=C[C@H]1C[C@H](SCN2CC[C@@H](O)C2)CCS1, C11H19NO2S2 (computed, gas phase, Å, at the energy minimum)

Vibrational wavenumbers, cm⁻¹: 12, 31, 37, 62, 93, 102, 118, 138, 156, 223, 253, 260, 271, 317, 339, 343, 364, 407, 418, 428, 443, 468, 487, 630, 649, 702, 721, 751, 767, 777, 820, 860, 872, 883, 887, 898, 933, 940, 963, 994, 995, 1010, 1016, 1062, 1073, 1083, 1096, 1142, 1149, 1162, 1178, 1193, 1196, 1224, 1236, 1244, 1253, 1278, 1300, 1302, 1313, 1317, 1324, 1327, 1330, 1335, 1361, 1384, 1387, 1392, 1414, 1440, 1470, 1472, 1480, 1487, 1492, 1506, 1529, 1765, 2933, 2949, 2953, 2958, 3036, 3040, 3042, 3054, 3075, 3076, 3082, 3090, 3092, 3102, 3110, 3120, 3126, 3132, 3779
Zero-point energy: 186.2 kcal/mol
Entropy at 298.15 K (vibrations below 60 cm^-1 counted as 60): 547.5 J/(mol K)
Rotational constants (GHz): 0.708, 0.246, 0.233

35
O=C[C@H]1C[C@H](SCN2CC[C@@H](O)C2)CCS1
H 0.268 0.870 -0.623
C 0.566 -2.769 -1.029
H 0.833 -1.403 1.565
H 0.045 -3.384 -1.777
H 0.460 2.255 2.854
S -2.015 0.361 -0.953
C 0.486 2.235 1.765
O 2.089 2.263 -1.458
O 0.617 -2.145 2.141
N -0.330 -1.732 -0.503
H -1.790 -3.182 0.042
C -0.646 1.382 -0.322
C -1.073 -1.062 -1.542
H -0.385 -3.882 1.966
H -1.627 1.922 1.522
C 1.797 3.320 -0.951
H 0.217 4.715 -0.935
H 1.429 -2.311 -1.509
H -1.662 3.223 -0.781
C -1.128 -2.430 0.501
C 0.918 -3.618 0.207
H 1.950 -3.493 0.525
H -0.679 0.440 1.604
C -0.692 1.454 1.201
H -1.726 -1.737 1.087
S 0.451 3.971 1.262
C -0.696 2.757 -0.988
H 2.568 4.074 -0.719
C -0.025 -3.097 1.307
H -0.369 -0.729 -2.305
C 0.400 3.715 -0.536
H -1.813 -1.721 -2.020
H 1.433 1.786 1.460
H 0.748 -4.675 0.012
H -0.619 2.623 -2.068